## Acidities (computed, isolated molecules, 298.15 K, machine-learned potential, ±0.5 kcal/mol)

### CS(=O)c1cccc(CC=O)c1

ion formed: atom | deprotonation enthalpy (kcal/mol)
CS(=O)c1cccc([CH-]C=O)c1: C | 337.8
[CH2-]S(=O)c1cccc(CC=O)c1: C | 365.5

### CSCc1cccc(C(C)=O)c1

[CH2-]C(=O)c1cccc(CSC)c1: C | 360.1

### CSCc1cccc(N[N+](=O)[O-])c1

CSCc1cccc([N-][N+](=O)[O-])c1: N | 329.7

### CSCc1cccc(O)c1

CSCc1cccc([O-])c1: O | 345.4

### CSc1cccc(CCC(=O)O)c1

CSc1cccc(CCC(=O)[O-])c1: O | 338.2
CSc1cccc(C[CH-]C(=O)O)c1: C | 360.4